## Conformers (computed, gas phase, atoms numbered as in the SMILES, hydrogens last, from a machine-learned potential, ±0.1 kcal/mol)

### O=C(O)[C@H]1C(=O)NC(=O)[C@@H]1c1ccc(Cl)cc1

conformer	shape	ΔE (kcal/mol)
1	O1-C2-O3-H18 170°; O1-C2-C4-C5 -142°; C8-C10-C11-C12 156°; hydrogen bond O3-H···O6 1.87 Å	0.00
2	O1-C2-O3-H18 3°; O1-C2-C4-C5 -95°; C8-C10-C11-C12 -46°	1.12
3	O1-C2-O3-H18 -2°; O1-C2-C4-C5 127°; C8-C10-C11-C12 171°	2.75

### C=C(C)/C=C\OCC(=C)C(F)(F)F

conformer	shape	ΔE (kcal/mol)
1	C1-C2-C4-C5 -178°; C4-C5-O6-C7 168°; C5-O6-C7-C8 -79°; O6-C7-C8-C9 -5°; C7-C8-C10-F11 176°	0.00
2	C1-C2-C4-C5 180°; C4-C5-O6-C7 169°; C5-O6-C7-C8 175°; O6-C7-C8-C9 -3°; C7-C8-C10-F11 177°	0.48
3	C1-C2-C4-C5 -179°; C4-C5-O6-C7 164°; C5-O6-C7-C8 -69°; O6-C7-C8-C9 121°; C7-C8-C10-F11 -49°	1.16
4	C1-C2-C4-C5 -179°; C4-C5-O6-C7 -175°; C5-O6-C7-C8 -171°; O6-C7-C8-C9 -120°; C7-C8-C10-F11 -77°	1.72
5	C1-C2-C4-C5 177°; C4-C5-O6-C7 167°; C5-O6-C7-C8 179°; O6-C7-C8-C9 -122°; C7-C8-C10-F11 161°	1.82

### N[C@@]1([N+](=O)[O-])CC[C@H](/C=N/[C@]23CCO[C@H]2CCOC3)CC1

conformer	shape	ΔE (kcal/mol)
1	H22-N1-C2-N3 60°; N1-C2-N3-O4 -80°; C7-C8-C9-N10 -118°; C9-N10-C11-C12 24°; N1 on C2 equatorial; N3 on C2 axial; C9 on C8 equatorial; N10 on C11 equatorial; C12 on C11 axial; O14 on C15 equatorial	0.00
2	H22-N1-C2-N3 62°; N1-C2-N3-O4 79°; C7-C8-C9-N10 -2°; C9-N10-C11-C12 -44°; N1 on C2 equatorial; N3 on C2 axial; C9 on C8 equatorial; N10 on C11 equatorial; C12 on C11 axial; O14 on C15 equatorial	1.58
3	H22-N1-C2-N3 -80°; N1-C2-N3-O4 -107°; C7-C8-C9-N10 118°; C9-N10-C11-C12 94°; N1 on C2 equatorial; N3 on C2 axial; C9 on C8 equatorial; N10 on C11 equatorial; C12 on C11 axial; O14 on C15 equatorial	2.96
4	H22-N1-C2-N3 -160°; N1-C2-N3-O4 108°; C7-C8-C9-N10 119°; C9-N10-C11-C12 93°; N1 on C2 equatorial; N3 on C2 axial; C9 on C8 equatorial; N10 on C11 equatorial; C12 on C11 axial; O14 on C15 equatorial	2.98
5	H22-N1-C2-N3 -72°; N1-C2-N3-O4 164°; C7-C8-C9-N10 113°; C9-N10-C11-C12 -78°	5.41

### N[C@@]1([N+](=O)[O-])CC[C@H](/C=N\[C@]23CCO[C@H]2CCOC3)CC1

conformer	shape	ΔE (kcal/mol)
1	H22-N1-C2-N3 163°; N1-C2-N3-O4 -110°; C7-C8-C9-N10 128°; C9-N10-C11-C12 -63°	0.00
2	H22-N1-C2-N3 -48°; N1-C2-N3-O4 -160°; C7-C8-C9-N10 124°; C9-N10-C11-C12 -63°	1.50
3	H22-N1-C2-N3 -51°; N1-C2-N3-O4 10°; C7-C8-C9-N10 112°; C9-N10-C11-C12 -55°	1.52
4	H22-N1-C2-N3 -66°; N1-C2-N3-O4 44°; C7-C8-C9-N10 120°; C9-N10-C11-C12 63°	2.67
5	H22-N1-C2-N3 -65°; N1-C2-N3-O4 -140°; C7-C8-C9-N10 125°; C9-N10-C11-C12 -63°	3.10

### CN(C)[C@H](Oc1cnnc(N)n1)N(C=O)Cc1nnc[nH]1

conformer	shape	ΔE (kcal/mol)
1	C1-N2-C4-O5 -80°; N2-C4-O5-C6 136°; C4-O5-C6-C7 -165°; N9-C10-N11-H30 -13°; N2-C4-N13-C14 -20°; hydrogen bond N11-H···N18 2.20 Å; hydrogen bond N21-H···O15 2.05 Å	0.00
2	C1-N2-C4-O5 177°; N2-C4-O5-C6 165°; C4-O5-C6-C7 178°; N9-C10-N11-H30 -161°; N2-C4-N13-C14 -134°; hydrogen bond N21-H···O15 2.05 Å	1.21
3	C1-N2-C4-O5 -175°; N2-C4-O5-C6 83°; C4-O5-C6-C7 -173°; N9-C10-N11-H30 15°; N2-C4-N13-C14 -120°; hydrogen bond N21-H···O15 2.04 Å	3.09
4	C1-N2-C4-O5 -38°; N2-C4-O5-C6 -77°; C4-O5-C6-C7 -162°; N9-C10-N11-H30 -17°; N2-C4-N13-C14 31°; hydrogen bond N21-H···O15 2.14 Å	4.86
5	C1-N2-C4-O5 -58°; N2-C4-O5-C6 171°; C4-O5-C6-C7 -68°; N9-C10-N11-H30 167°; N2-C4-N13-C14 -138°; hydrogen bond N21-H···O15 2.05 Å	7.54

### CC(C)CC(=O)OC(=O)n1nncc1C(=O)O

conformer	shape	ΔE (kcal/mol)
1	C1-C2-C4-C5 169°; C2-C4-C5-O6 -12°; C4-C5-O7-C8 161°; C5-O7-C8-O9 122°; O7-C8-N10-N11 -5°; hydrogen bond O17-H···O9 1.69 Å	0.00
2	C1-C2-C4-C5 64°; C2-C4-C5-O6 -2°; C4-C5-O7-C8 -158°; C5-O7-C8-O9 -126°; O7-C8-N10-N11 7°; hydrogen bond O17-H···O9 1.69 Å	0.97
3	C1-C2-C4-C5 -69°; C2-C4-C5-O6 -10°; C4-C5-O7-C8 153°; C5-O7-C8-O9 -30°; O7-C8-N10-N11 -8°; hydrogen bond O17-H···O9 1.67 Å	1.18
4	C1-C2-C4-C5 -73°; C2-C4-C5-O6 -90°; C4-C5-O7-C8 -177°; C5-O7-C8-O9 -113°; O7-C8-N10-N11 2°; hydrogen bond O17-H···O9 1.69 Å	1.18
5	C1-C2-C4-C5 168°; C2-C4-C5-O6 -16°; C4-C5-O7-C8 -165°; C5-O7-C8-O9 -136°; O7-C8-N10-N11 28°	1.30